Vibrations (calculated, gas phase, harmonic):

CN[C@@]12CC[C@H](OC)C[C@@H]1C[C@H](C)C[C@@H]2C(=O)OC, C15H27NO3

Frequencies (harmonic, cm-1): 37, 53, 74, 100, 104, 110, 135, 148, 164, 173, 187, 212, 220, 234, 240, 245, 261, 275, 308, 316, 341, 364, 368, 391, 411, 431, 446, 467, 499, 548, 587, 598, 681, 713, 738, 757, 782, 812, 847, 862, 900, 906, 926, 949, 956, 968, 980, 993, 1018, 1038, 1054, 1064, 1082, 1105, 1114, 1123, 1128, 1137, 1151, 1167, 1170, 1175, 1184, 1185, 1191, 1200, 1218, 1221, 1226, 1251, 1267, 1285, 1305, 1306, 1316, 1347, 1356, 1368, 1378, 1383, 1384, 1392, 1395, 1399, 1410, 1414, 1416, 1460, 1466, 1476, 1477, 1484, 1489, 1494, 1498, 1499, 1502, 1504, 1506, 1508, 1509, 1518, 1522, 1534, 1786, 2967, 2972, 2992, 2994, 3015, 3020, 3025, 3027, 3032, 3043, 3054, 3055, 3061, 3073, 3077, 3084, 3086, 3093, 3101, 3103, 3106, 3119, 3125, 3129, 3141, 3177, 3516
Zero-point energy: 1086 kJ/mol
Entropy at 298.15 K (vibrations below 60 cm^-1 counted as 60): 592.7 J/(mol K)
Rotational constants (GHz): 0.580, 0.286, 0.226

CN[C@@]12CC[C@@H](S)[C@@H]1[C@]1(Br)C[C@@H](CN)[C@H]1[C@H]2CO, C13H23BrN2OS

Frequencies (harmonic, cm-1): 48, 85, 92, 101, 120, 140, 151, 157, 177, 189, 206, 212, 223, 234, 250, 264, 292, 305, 330, 343, 356, 371, 403, 407, 459, 489, 490, 549, 579, 668, 695, 741, 752, 769, 784, 809, 825, 826, 837, 882, 894, 917, 948, 965, 968, 982, 1006, 1018, 1031, 1047, 1060, 1067, 1081, 1089, 1091, 1114, 1126, 1137, 1147, 1167, 1174, 1193, 1200, 1216, 1223, 1236, 1240, 1249, 1265, 1266, 1281, 1292, 1312, 1318, 1325, 1340, 1347, 1370, 1376, 1388, 1401, 1433, 1453, 1460, 1477, 1489, 1496, 1504, 1505, 1511, 1522, 1530, 1534, 1656, 2697, 2969, 2979, 2993, 3041, 3042, 3046, 3048, 3057, 3061, 3068, 3083, 3087, 3105, 3113, 3116, 3127, 3132, 3140, 3496, 3521, 3545, 3583
Zero-point energy: 934 kJ/mol
Entropy at 298.15 K (vibrations below 60 cm^-1 counted as 60): 573.2 J/(mol K)
Rotational constants (GHz): 0.415, 0.260, 0.232

CN[C@@]12CC[C@@H](S)[C@@H]1[C@]1(Br)C[C@H](CN)[C@H]1[C@H]2CO, C13H23BrN2OS

Frequencies (harmonic, cm-1): 47, 56, 76, 96, 115, 121, 140, 150, 163, 177, 199, 204, 223, 228, 248, 255, 286, 300, 326, 351, 367, 387, 404, 440, 448, 481, 512, 548, 558, 605, 643, 701, 727, 741, 774, 811, 827, 842, 860, 870, 905, 939, 954, 970, 973, 987, 1005, 1018, 1031, 1040, 1046, 1070, 1081, 1090, 1101, 1115, 1121, 1139, 1156, 1169, 1174, 1187, 1199, 1218, 1226, 1229, 1238, 1250, 1257, 1277, 1280, 1288, 1308, 1313, 1324, 1336, 1344, 1356, 1368, 1370, 1411, 1428, 1441, 1455, 1463, 1482, 1489, 1497, 1504, 1512, 1519, 1525, 1538, 1660, 2690, 2957, 2982, 2988, 3039, 3046, 3048, 3051, 3053, 3055, 3065, 3080, 3084, 3092, 3097, 3106, 3115, 3133, 3150, 3498, 3501, 3588, 3702
Zero-point energy: 932 kJ/mol
Entropy at 298.15 K (vibrations below 60 cm^-1 counted as 60): 583.7 J/(mol K)
Rotational constants (GHz): 0.332, 0.272, 0.240

CN[C@@]12CC[C@H](S)C[C@@H]1C[C@@H](CCO)C2, C12H23NOS

Frequencies (harmonic, cm-1): 27, 44, 68, 90, 122, 138, 162, 184, 206, 215, 241, 263, 274, 283, 308, 345, 362, 402, 415, 440, 454, 480, 529, 535, 622, 634, 724, 758, 790, 819, 833, 863, 868, 892, 931, 935, 946, 969, 992, 1003, 1022, 1048, 1056, 1079, 1096, 1100, 1108, 1126, 1137, 1142, 1151, 1161, 1179, 1184, 1210, 1222, 1241, 1263, 1269, 1281, 1295, 1309, 1312, 1326, 1338, 1356, 1372, 1373, 1380, 1383, 1385, 1395, 1415, 1422, 1456, 1480, 1482, 1485, 1490, 1495, 1502, 1506, 1517, 1519, 1528, 2696, 2987, 2996, 3001, 3016, 3023, 3027, 3033, 3034, 3037, 3050, 3054, 3067, 3077, 3081, 3082, 3085, 3087, 3102, 3105, 3124, 3511, 3838
Zero-point energy: 896 kJ/mol
Entropy at 298.15 K (vibrations below 60 cm^-1 counted as 60): 530.4 J/(mol K)
Rotational constants (GHz): 0.807, 0.294, 0.256

CN[C@@]12CC[C@@]13C[C@H](F)N[C@H]3CC[C@@H]2S, C11H19FN2S

Frequencies (harmonic, cm-1): 72, 92, 123, 137, 153, 181, 204, 215, 255, 283, 290, 301, 317, 351, 392, 395, 419, 437, 471, 483, 543, 595, 622, 651, 726, 733, 756, 811, 818, 849, 860, 897, 910, 926, 938, 962, 966, 982, 1011, 1036, 1043, 1060, 1099, 1106, 1127, 1130, 1149, 1154, 1174, 1186, 1188, 1215, 1224, 1243, 1249, 1255, 1269, 1289, 1304, 1311, 1325, 1348, 1365, 1373, 1393, 1394, 1411, 1461, 1462, 1479, 1480, 1493, 1495, 1503, 1506, 1510, 1534, 2682, 3013, 3017, 3031, 3036, 3050, 3061, 3063, 3076, 3081, 3085, 3089, 3110, 3121, 3122, 3129, 3138, 3550, 3608
Zero-point energy: 775 kJ/mol
Entropy at 298.15 K (vibrations below 60 cm^-1 counted as 60): 486.1 J/(mol K)
Rotational constants (GHz): 0.966, 0.412, 0.363

CN[C@@]12CC[C@@]13C[C@H](F)N[C@H]3CC[C@H]2S, C11H19FN2S

Frequencies (harmonic, cm-1): 71, 88, 125, 140, 162, 178, 214, 226, 256, 269, 282, 323, 335, 366, 393, 404, 418, 439, 452, 492, 542, 589, 644, 661, 727, 752, 772, 800, 814, 844, 866, 894, 913, 924, 941, 958, 966, 980, 1021, 1034, 1040, 1077, 1091, 1101, 1116, 1133, 1158, 1162, 1170, 1188, 1192, 1213, 1228, 1241, 1242, 1260, 1268, 1283, 1300, 1310, 1328, 1342, 1355, 1372, 1379, 1394, 1411, 1457, 1463, 1477, 1485, 1490, 1494, 1499, 1504, 1505, 1530, 2708, 2970, 3007, 3037, 3040, 3054, 3068, 3075, 3083, 3084, 3086, 3095, 3111, 3126, 3132, 3141, 3148, 3513, 3605
Zero-point energy: 775 kJ/mol
Entropy at 298.15 K (vibrations below 60 cm^-1 counted as 60): 484.2 J/(mol K)
Rotational constants (GHz): 0.819, 0.472, 0.398